Computed conformers (gas phase, atoms numbered as in the SMILES, hydrogens last, ±0.4 kJ/mol)

C(=C/c1nnns1)/c1ccc2c(c1)CCC2:

{"conformer": "1", "shape": "C1-C2-C3-N4 -180°; C2-C1-C8-C9 -93°", "relative_energy_kj_per_mol": 0.0}
{"conformer": "2", "shape": "C1-C2-C3-N4 178°; C2-C1-C8-C9 -86°", "relative_energy_kj_per_mol": 0.1}
{"conformer": "3", "shape": "C1-C2-C3-N4 10°; C2-C1-C8-C9 -153°", "relative_energy_kj_per_mol": 13.0}
{"conformer": "4", "shape": "C1-C2-C3-N4 -26°; C2-C1-C8-C9 150°", "relative_energy_kj_per_mol": 13.3}

C(=C\c1nnns1)/c1ccc2c(c1)CCC2:

{"conformer": "1", "shape": "C1-C2-C3-N4 180°; C2-C1-C8-C9 177°", "relative_energy_kj_per_mol": 0.0}
{"conformer": "2", "shape": "C1-C2-C3-N4 179°; C2-C1-C8-C9 4°", "relative_energy_kj_per_mol": 0.6}
{"conformer": "3", "shape": "C1-C2-C3-N4 0°; C2-C1-C8-C9 0°", "relative_energy_kj_per_mol": 2.0}

O=C[C@H]1C(=O)N[C@H]1O:

{"conformer": "1", "shape": "O1-C2-C3-C4 -80°; N6-C7-O8-H13 70°; hydrogen bond O8-H···O1 1.91 Å", "relative_energy_kj_per_mol": 0.0}
{"conformer": "2", "shape": "O1-C2-C3-C4 130°; N6-C7-O8-H13 42°", "relative_energy_kj_per_mol": 18.8}
{"conformer": "3", "shape": "O1-C2-C3-C4 130°; N6-C7-O8-H13 -96°", "relative_energy_kj_per_mol": 20.7}

CNC(=O)NC(C)(C)C:

{"conformer": "1", "shape": "C1-N2-C3-O4 -11°; N2-C3-N5-C6 170°; C3-N5-C6-C7 -177°", "relative_energy_kj_per_mol": 0.0}
{"conformer": "2", "shape": "C1-N2-C3-O4 -163°; N2-C3-N5-C6 171°; C3-N5-C6-C7 -58°", "relative_energy_kj_per_mol": 3.5}
{"conformer": "3", "shape": "C1-N2-C3-O4 8°; N2-C3-N5-C6 -40°; C3-N5-C6-C7 -49°", "relative_energy_kj_per_mol": 11.5}

CN[C@]1(P(C)C)CCCC[C@H]1C[C@H](O)c1ccn(C(F)F)n1:

{"conformer": "1", "shape": "C1-N2-C3-P4 -70°; N2-C3-P4-C5 -50°; C10-C11-C12-C13 -140°; C11-C12-C13-O14 -175°; C12-C13-O14-H45 -81°; N2 on C3 axial; P4 on C3 equatorial; C12 on C11 axial", "relative_energy_kj_per_mol": 0.0}
{"conformer": "2", "shape": "C1-N2-C3-P4 -70°; N2-C3-P4-C5 -36°; C10-C11-C12-C13 -109°; C11-C12-C13-O14 -49°; C12-C13-O14-H45 -38°; N2 on C3 axial; P4 on C3 equatorial; C12 on C11 axial", "relative_energy_kj_per_mol": 1.6}
{"conformer": "3", "shape": "C1-N2-C3-P4 85°; N2-C3-P4-C5 60°; C10-C11-C12-C13 -52°; C11-C12-C13-O14 -58°; C12-C13-O14-H45 62°; N2 on C3 axial; P4 on C3 equatorial; C12 on C11 axial", "relative_energy_kj_per_mol": 5.1}
{"conformer": "4", "shape": "C1-N2-C3-P4 66°; N2-C3-P4-C5 -171°; C10-C11-C12-C13 -53°; C11-C12-C13-O14 80°; C12-C13-O14-H45 -138°; N2 on C3 axial; P4 on C3 equatorial; C12 on C11 axial; hydrogen bond O14-H···N22 2.10 Å", "relative_energy_kj_per_mol": 8.9}
{"conformer": "5", "shape": "C1-N2-C3-P4 66°; N2-C3-P4-C5 -168°; C10-C11-C12-C13 -66°; C11-C12-C13-O14 -154°; C12-C13-O14-H45 -74°; N2 on C3 axial; P4 on C3 equatorial; C12 on C11 axial", "relative_energy_kj_per_mol": 10.5}

CN[C@]1(P(C)C)CCCC[C@@H]1C[C@H](O)c1ccn(C(F)F)n1:

{"conformer": "1", "shape": "C1-N2-C3-P4 73°; N2-C3-P4-C5 -86°; C10-C11-C12-C13 63°; C11-C12-C13-O14 178°; C12-C13-O14-H45 -178°; N2 on C3 axial; P4 on C3 equatorial; C12 on C11 equatorial", "relative_energy_kj_per_mol": 0.0}
{"conformer": "2", "shape": "C1-N2-C3-P4 -75°; N2-C3-P4-C5 -25°; C10-C11-C12-C13 66°; C11-C12-C13-O14 -177°; C12-C13-O14-H45 -83°; N2 on C3 equatorial; P4 on C3 axial; C12 on C11 axial", "relative_energy_kj_per_mol": 9.4}
{"conformer": "3", "shape": "C1-N2-C3-P4 72°; N2-C3-P4-C5 -85°; C10-C11-C12-C13 62°; C11-C12-C13-O14 -82°; C12-C13-O14-H45 -177°; N2 on C3 axial; P4 on C3 equatorial; C12 on C11 equatorial", "relative_energy_kj_per_mol": 12.1}
{"conformer": "4", "shape": "C1-N2-C3-P4 90°; N2-C3-P4-C5 61°; C10-C11-C12-C13 133°; C11-C12-C13-O14 -59°; C12-C13-O14-H45 -116°; N2 on C3 equatorial; P4 on C3 axial; C12 on C11 axial; hydrogen bond O14-H···N22 2.07 Å", "relative_energy_kj_per_mol": 12.5}
{"conformer": "5", "shape": "C1-N2-C3-P4 56°; N2-C3-P4-C5 54°; C10-C11-C12-C13 99°; C11-C12-C13-O14 -64°; C12-C13-O14-H45 60°; N2 on C3 axial; P4 on C3 equatorial; C12 on C11 equatorial", "relative_energy_kj_per_mol": 16.2}